Bond lengths and angles (calculated, gas phase, atoms numbered as in the SMILES, hydrogens last)

C[C@H]1CCO[C@](/N=C/c2ccc([C@H](N)C=O)cn2)(C(N)=O)O1

| bond | length (Å) |
| --- | --- |
| C1-C2 | 1.507 |
| C2-C3 | 1.517 |
| C3-C4 | 1.515 |
| C4-O5 | 1.428 |
| O5-C6 | 1.405 |
| C6-N7 | 1.439 |
| N7=C8 | 1.273 |
| C8-C9 | 1.474 |
| C9:C10 | 1.396 |
| C10:C11 | 1.383 |
| C11:C12 | 1.393 |
| C12-C13 | 1.507 |
| C13-N14 | 1.452 |
| C13-C15 | 1.522 |
| C15=O16 | 1.205 |
| C12:C17 | 1.393 |
| C17:N18 | 1.333 |
| C6-C19 | 1.562 |
| C19-N20 | 1.352 |
| C19=O21 | 1.212 |
| C6-O22 | 1.383 |
| O22-C2 | 1.436 |
| N18:C9 | 1.338 |
| C1-H23 | 1.088 |
| C1-H24 | 1.089 |
| C1-H25 | 1.089 |
| C2-H26 | 1.094 |
| C3-H27 | 1.091 |
| C3-H28 | 1.091 |
| C4-H29 | 1.096 |
| C4-H30 | 1.086 |
| C8-H31 | 1.087 |
| C10-H32 | 1.080 |
| C11-H33 | 1.082 |
| C13-H34 | 1.098 |
| N14-H35 | 1.014 |
| N14-H36 | 1.012 |
| C15-H37 | 1.105 |
| C17-H38 | 1.085 |
| N20-H39 | 1.004 |
| N20-H40 | 1.004 |

| angle | value (degrees) |
| --- | --- |
| C1-C2-C3 | 113.8 |
| C1-C2-O22 | 106.4 |
| C3-C2-O22 | 108.3 |
| C2-C3-C4 | 108.7 |
| C3-C4-O5 | 110.6 |
| C4-O5-C6 | 112.3 |
| O5-C6-N7 | 105.0 |
| O5-C6-C19 | 110.7 |
| O5-C6-O22 | 112.7 |
| N7-C6-C19 | 105.4 |
| N7-C6-O22 | 111.3 |
| C19-C6-O22 | 111.3 |
| C6-N7-C8 | 117.3 |
| N7-C8-C9 | 120.4 |

C[C@H]1CCO[C@@](/N=C/c2ccc([C@@H](N)C=O)cn2)(C(N)=O)O1

| bond | length (Å) |
| --- | --- |
| C1-C2 | 1.508 |
| C2-C3 | 1.519 |
| C3-C4 | 1.516 |
| C4-O5 | 1.426 |
| O5-C6 | 1.398 |
| C6-N7 | 1.445 |
| N7=C8 | 1.274 |
| C8-C9 | 1.473 |
| C9:C10 | 1.394 |
| C10:C11 | 1.385 |
| C11:C12 | 1.392 |
| C12-C13 | 1.518 |
| C13-N14 | 1.445 |
| C13-C15 | 1.517 |
| C15=O16 | 1.205 |
| C12:C17 | 1.395 |
| C17:N18 | 1.331 |
| C6-C19 | 1.551 |
| C19-N20 | 1.344 |
| C19=O21 | 1.212 |
| C6-O22 | 1.403 |
| O22-C2 | 1.436 |
| N18:C9 | 1.340 |
| C1-H23 | 1.089 |
| C1-H24 | 1.088 |
| C1-H25 | 1.089 |
| C2-H26 | 1.096 |
| C3-H27 | 1.091 |
| C3-H28 | 1.091 |
| C4-H29 | 1.087 |
| C4-H30 | 1.094 |
| C8-H31 | 1.088 |
| C10-H32 | 1.080 |
| C11-H33 | 1.083 |
| C13-H34 | 1.096 |
| N14-H35 | 1.009 |
| N14-H36 | 1.012 |
| C15-H37 | 1.103 |
| C17-H38 | 1.084 |
| N20-H39 | 1.002 |
| N20-H40 | 1.002 |

| angle | value (degrees) |
| --- | --- |
| C1-C2-C3 | 113.6 |
| C1-C2-O22 | 106.2 |
| C3-C2-O22 | 109.3 |
| C2-C3-C4 | 109.0 |
| C3-C4-O5 | 109.5 |
| C4-O5-C6 | 112.0 |
| O5-C6-N7 | 109.2 |
| O5-C6-C19 | 108.3 |
| O5-C6-O22 | 111.5 |
| N7-C6-C19 | 108.8 |
| N7-C6-O22 | 114.4 |
| C19-C6-O22 | 104.3 |
| C6-N7-C8 | 116.2 |
| N7-C8-C9 | 120.5 |